Reaction thermochemistry (computed, gas phase, 298.15 K, ±0.03 to 0.06 eV)

| reaction | type | ΔH (eV) | Gibbs energy of reaction (eV) |
| --- | --- | --- | --- |
| O=CCCOc1ncnc(S(=O)(=O)c2cccc3ncsc23)n1 + chlorine (ClCl) = O=CCCOc1ncnc(S(=O)(=O)c2c(Cl)ccc3ncsc23)n1 + hydrogen chloride (Cl) | chlorination of the aromatic ring | -1.056 | -1.039 |
| O=CCCOc1ncnc(S(=O)(=O)c2cccc3ncsc23)n1 + chlorine (ClCl) = O=CC(Cl)COc1ncnc(S(=O)(=O)c2cccc3ncsc23)n1 + hydrogen chloride (Cl) | chlorination of a saturated carbon | -1.078 | -1.077 |
| O=CCCOc1ncnc(S(=O)(=O)c2cccc3ncsc23)n1 + hydrogen cyanide (C#N) = N#CC(O)CCOc1ncnc(S(=O)(=O)c2cccc3ncsc23)n1 | addition of hydrogen cyanide to the carbonyl group | -0.710 | -0.177 |
| O=CCCOc1ncnc(S(=O)(=O)c2cccc3ncsc23)n1 + methane (C) = acetaldehyde (CC=O) + CCOc1ncnc(S(=O)(=O)c2cccc3ncsc23)n1 | exchange of groups with methane | 0.085 | -0.059 |
| O=CCCOc1ncnc(S(=O)(=O)c2cccc3ncsc23)n1 + chlorine (ClCl) = O=CCCOc1ncnc(S(=O)(=O)c2cccc3nc(Cl)sc23)n1 + hydrogen chloride (Cl) | chlorination of the aromatic ring | -1.169 | -1.163 |
| O=CCCOc1ncnc(S(=O)(=O)c2cccc3ncsc23)n1 + hydrogen ([H][H]) = O=S(=O)(c1ncnc(OCCCO)n1)c1cccc2ncsc12 | hydrogenation of the C=O bond | -0.789 | -0.398 |
| O=CCCOc1ncnc(S(=O)(=O)c2cccc3ncsc23)n1 + hydrogen peroxide (OO) = O=C(O)CCOc1ncnc(S(=O)(=O)c2cccc3ncsc23)n1 + water (O) | oxidation of the C(=O)-H group with hydrogen peroxide | -3.975 | -3.867 |
| O=CCCOc1ncnc(S(=O)(=O)c2cccc3ncsc23)n1 + nitric acid (O[N+](=O)[O-]) = O=CCCOc1ncnc(S(=O)(=O)c2cc([N+](=O)[O-])cc3ncsc23)n1 + water (O) | nitration of the aromatic ring with nitric acid | -1.166 | -1.116 |
| CC(Cc1ccccc1)CC(C)(C)C + chlorine (ClCl) = CC(Cc1cccc(Cl)c1)CC(C)(C)C + hydrogen chloride (Cl) | chlorination of the aromatic ring | -1.325 | -1.279 |
| CC(Cc1ccccc1)CC(C)(C)C + methane (C) = CC(C)CC(C)(C)C + toluene (Cc1ccccc1) | exchange of groups with methane | 0.151 | 0.008 |
| CC(Cc1ccccc1)CC(C)(C)C + nitric acid (O[N+](=O)[O-]) = CC(Cc1cccc([N+](=O)[O-])c1)CC(C)(C)C + water (O) | nitration of the aromatic ring with nitric acid | -1.386 | -1.296 |
| CC(Cc1ccccc1)CC(C)(C)C + chlorine (ClCl) = CC(CC(C)(C)C)C(Cl)c1ccccc1 + hydrogen chloride (Cl) | chlorination of a saturated carbon | -1.318 | -1.270 |
| CC(Cc1ccccc1)CC(C)(C)C + methane (C) = CCC(C)(C)C + CCCc1ccccc1 | exchange of groups with methane | 0.116 | -0.034 |
| CC(Cc1ccccc1)CC(C)(C)C + chlorine (ClCl) = CC(Cc1ccccc1Cl)CC(C)(C)C + hydrogen chloride (Cl) | chlorination of the aromatic ring | -1.357 | -1.303 |
| CC(Cc1ccccc1)CC(C)(C)C + nitric acid (O[N+](=O)[O-]) = CC(Cc1ccccc1[N+](=O)[O-])CC(C)(C)C + water (O) | nitration of the aromatic ring with nitric acid | -1.291 | -1.195 |
| CC(Cc1ccccc1)CC(C)(C)C + chlorine (ClCl) = CC(Cc1ccccc1)CC(C)(C)CCl + hydrogen chloride (Cl) | chlorination of a saturated carbon | -1.230 | -1.200 |
| C[Si](C)(C)C1COCO1 + chlorine (ClCl) = C[Si](C)(C)C1COC(Cl)O1 + hydrogen chloride (Cl) | chlorination of a saturated carbon | -1.595 | -1.538 |
| C[Si](C)(C)C1COCO1 + chlorine (ClCl) = C[Si](C)(C)C1(Cl)COCO1 + hydrogen chloride (Cl) | chlorination of a saturated carbon | -1.539 | -1.498 |